# Computed tautomers (isolated molecules, 298.15 K, ±2 kJ/mol)

tautomer A: tautomer B, ΔH (A to B) (kJ/mol), ΔG (A to B) (kJ/mol)
- CC(=O)C1CN(Cl)CCO1: CC(O)=C1CN(Cl)CCO1, 33.8, 34.5
- CC(=O)C1CN(Cl)CCO1: C=C(O)C1CN(Cl)CCO1, 44.3, 46.2
- O=C(O)C1CC(F)OC1=O: O=C1OC(F)CC1=C(O)O, 36.5, 37.3
- O=C(O)C1CC(F)OC1=O: O=C(O)C1=C(O)OC(F)C1, 36.9, 37.6
- COC(=O)CC(=O)NCC(F)(F)F: COC(O)=CC(O)=NCC(F)(F)F, 102.2, 105.4
- COC(=O)CC(=O)NCC(F)(F)F: COC(=O)CC(O)=NCC(F)(F)F, 49.9, 51.4
- COC(=O)CC(=O)NCC(F)(F)F: COC(=O)C=C(O)NCC(F)(F)F, 38.3, 41.9
- COC(=O)CC(=O)NCC(F)(F)F: COC(O)=CC(=O)NCC(F)(F)F, 44.3, 47.3
- CCc1ccc2nc[nH]c2c1: CCc1ccc2[nH]cnc2c1, 0.5, 0.5
- CC(=O)Oc1ccnc(C(=O)O)n1: C=C(O)Oc1ccnc(C(=O)O)n1, 79.2, 83.1
- CN(C)C1CC(=O)N(CN)C1: CN(C)C1C=C(O)N(CN)C1, 103.6, 107.7
- CC(=O)Nc1cccc(S(=O)(=O)NCCl)c1: C=C(O)Nc1cccc(S(=O)(=O)NCCl)c1, 101.4, 103.7
- CC(=O)Nc1cccc(S(=O)(=O)NCCl)c1: CC(O)=Nc1cccc(S(=O)(=O)NCCl)c1, 40.1, 42.5
- O=C(C=C(O)C1CCC1)CB(O)O: OB(O)C=C(O)C=C(O)C1CCC1, 79.8, 77.9
- O=C(C=C(O)C1CCC1)CB(O)O: O=C(C=C(O)CB(O)O)C1CCC1, 6.6, 6.2
- O=C(C=C(O)C1CCC1)CB(O)O: O=C(CB(O)O)CC(=O)C1CCC1, 17.6, 14.0
- O=C(C=C(O)C1CCC1)CB(O)O: O=C(CC(O)=CB(O)O)C1CCC1, 42.2, 40.0